Reaction enthalpies from bond strengths (calculated, isolated molecules, 298.15 K, bond dissociation enthalpies in kcal/mol, from a machine-learned potential, ±0.6 kcal/mol)

CC(C)c1ccc2c(CO)c[nH]c2c1 + methane, C → Cc1ccc2c(CO)c[nH]c2c1 + propane, CCC; broken C-C in CC(C)c1ccc2c(CO)c[nH]c2c1 100.7, C-H in methane, C 104.7; formed C-C in Cc1ccc2c(CO)c[nH]c2c1 103.2, C-H in propane, CCC 98.4; ΔH 205.4 - 201.6 = 3.8 kcal/mol

CC(C)c1ccc2c(N)c[nH]c2c1 + ammonia, N → methylamine, CN + CCc1ccc2c(N)c[nH]c2c1; broken C-C in CC(C)c1ccc2c(N)c[nH]c2c1 75.4, N-H in ammonia, N 107.2; formed C-N in methylamine, CN 84.2, C-H in CCc1ccc2c(N)c[nH]c2c1 86.3; ΔH 182.6 - 170.5 = 12.1 kcal/mol

CCc1c[nH]c2cc(C(C)(C)C)ccc12 + chlorine, ClCl → hydrogen chloride, Cl + CCc1c[nH]c2cc(C(C)(C)C)c(Cl)cc12; broken H-C in CCc1c[nH]c2cc(C(C)(C)C)ccc12 111.6, Cl-Cl in chlorine, ClCl 57.8; formed H-Cl in hydrogen chloride, Cl 103.0, C-Cl in CCc1c[nH]c2cc(C(C)(C)C)c(Cl)cc12 92.1; ΔH 169.4 - 195.1 = -25.7 kcal/mol